Distorted molecules: calculated forces (eV/Å, ±0.009) and positions (Å); atoms in the order of the SMILES, hydrogens last

C/N=N/Cc1ccc(N)cc1

Energy above the relaxed shape: 4.378 eV

atom Fx Fy Fz x y z
C1 -4.304 1.622 1.701 -1.342 2.894 -2.603
N2 -6.136 3.461 2.779 -1.667 1.727 -1.875
N3 5.235 -6.218 -1.469 -0.997 0.806 -2.038
C4 -3.164 1.882 2.977 -1.289 -0.474 -1.328
C5 1.046 -3.792 -5.936 -0.367 -0.653 -0.096
C6 -1.589 0.358 -2.177 0.749 -1.602 -0.193
C7 -7.297 5.369 2.670 1.622 -1.864 0.799
C8 -1.632 4.664 1.880 1.408 -1.197 2.018
N9 0.494 -3.444 -2.274 2.331 -1.247 3.078
C10 0.902 -5.676 -7.327 0.330 -0.118 2.206
C11 5.733 -0.105 8.384 -0.653 0.002 0.962
H12 2.701 -0.271 0.349 -2.348 3.135 -3.172
H13 2.941 0.111 -2.801 -0.415 2.691 -2.937
H14 -0.111 0.308 -0.396 -1.256 3.642 -1.805
H15 3.194 -0.195 -1.600 -2.486 -0.418 -0.850
H16 0.080 -0.940 -0.679 -1.201 -1.235 -2.051
H17 -0.441 0.951 0.853 0.922 -2.168 -1.150
H18 7.266 -5.074 -1.288 2.391 -2.348 0.637
H19 -0.540 -0.055 -0.076 3.275 -1.548 2.849
H20 -0.182 2.685 1.899 2.373 -0.491 3.644
H21 -0.488 1.554 2.510 0.271 0.364 3.091
H22 -3.706 2.805 0.021 -1.369 0.617 1.240

Bond to hydrogen, length, relaxed length, force on H away from its neighbour:
C1–H12 1.181 1.089 -2.525
C1–H13 1.006 1.090 3.617
C1–H14 1.097 1.089 -0.087
C4–H15 1.290 1.090 -3.565
C4–H16 1.053 1.089 1.152
C6–H17 1.125 1.083 -1.272
C7–H18 0.923 1.082 8.941
N9–H19 1.017 1.007 -0.468
N9–H20 0.945 1.007 3.276
C10–H21 1.009 1.082 2.971
C11–H22 0.984 1.083 4.456

C#CC[C@@](N)(C#N)Cc1ccc(N)cc1

Energy above the relaxed shape: 0.488 eV

atom Fx Fy Fz x y z
C1 -1.426 1.284 -1.082 4.200 -2.926 -0.297
C2 1.229 -1.125 1.108 3.437 -2.175 -0.897
C3 1.621 -0.401 -0.341 2.496 -1.224 -1.505
C4 -2.698 0.721 -1.112 1.484 -0.734 -0.523
N5 1.587 -1.302 1.399 0.683 -1.867 -0.091
C6 1.079 0.413 1.315 2.074 0.053 0.541
N7 -0.490 -0.291 -0.636 2.598 0.625 1.410
C8 1.887 1.544 -1.764 0.463 0.196 -1.294
C9 -1.463 -1.060 0.584 -0.674 0.731 -0.516
C10 1.108 -0.791 -1.178 -0.592 1.829 0.336
C11 0.061 1.410 0.872 -1.636 2.227 1.102
C12 0.077 -0.066 0.630 -2.841 1.564 1.080
N13 -1.831 -0.978 0.726 -3.893 2.050 1.829
C14 -0.283 0.694 -0.112 -2.945 0.419 0.308
C15 0.989 -0.020 -0.401 -1.906 0.031 -0.498
H16 0.124 -0.072 0.040 4.842 -3.599 0.208
H17 -0.143 0.121 0.070 3.083 -0.405 -1.925
H18 -0.412 -0.056 -0.166 2.009 -1.724 -2.328
H19 -0.288 0.227 0.041 0.010 -1.571 0.600
H20 -0.995 0.556 -0.808 1.342 -2.490 0.450
H21 -0.819 -1.390 0.723 1.071 1.094 -1.720
H22 0.168 0.085 0.759 0.115 -0.346 -2.201
H23 0.456 0.508 0.207 0.342 2.340 0.357
H24 -0.268 -0.279 -0.096 -1.490 3.115 1.722
H25 1.094 1.116 -0.369 -4.619 1.333 2.065
H26 0.070 -0.137 -0.265 -3.649 2.588 2.650
H27 -0.619 -0.612 -0.030 -3.890 -0.060 0.262
H28 0.183 -0.097 -0.116 -2.055 -0.837 -1.123

Bond to hydrogen, length, relaxed length, force on H away from its neighbour:
C1–H16 1.058 1.061 0.140
C3–H17 1.092 1.090 -0.013
C3–H18 1.079 1.090 0.338
N5–H19 1.009 1.012 0.287
N5–H20 1.056 1.013 -1.363
C8–H21 1.165 1.092 -1.763
C8–H22 1.112 1.090 -0.713
C10–H23 1.065 1.082 0.648
C11–H24 1.093 1.084 -0.317
N13–H25 1.047 1.006 -1.606
N13–H26 1.011 1.006 -0.271
C14–H27 1.060 1.083 0.829
C15–H28 1.080 1.082 0.120

C=CCCC(=O)C(=O)CCCO

Energy above the relaxed shape: 1.356 eV

atom Fx Fy Fz x y z
C1 -0.359 1.072 -3.241 0.323 1.575 -4.492
C2 -0.385 0.131 3.087 0.519 1.678 -3.218
C3 1.912 0.365 -1.006 1.480 0.817 -2.442
C4 -3.167 1.644 -1.575 0.889 -0.149 -1.464
C5 0.942 -2.466 -0.988 0.206 0.542 -0.312
O6 -0.489 1.426 0.833 0.386 1.698 -0.098
C7 -0.180 0.049 -0.895 -0.596 -0.404 0.622
O8 0.541 1.307 0.152 -0.903 -1.543 0.288
C9 2.230 -2.029 4.540 -1.003 0.270 1.859
C10 1.219 -0.980 -2.493 -1.500 -0.799 2.941
C11 -0.214 -3.410 0.223 -0.326 -1.464 3.635
O12 -1.683 0.290 0.666 0.659 -2.049 2.666
H13 -0.479 -0.215 0.224 1.001 1.015 -5.140
H14 0.585 -0.771 0.363 -0.385 2.271 -4.999
H15 0.476 -0.772 -0.334 -0.081 2.421 -2.643
H16 -0.005 -0.428 -0.319 2.140 1.513 -1.887
H17 -0.761 1.014 0.921 2.114 0.205 -3.177
H18 -0.284 -0.070 0.202 0.153 -0.744 -2.011
H19 2.255 -1.940 1.306 1.545 -0.850 -1.141
H20 -1.856 1.859 -0.756 -1.768 0.929 1.700
H21 -1.449 -1.023 -1.540 -0.140 0.865 2.397
H22 0.608 0.949 0.696 -2.124 -1.583 2.411
H23 -1.311 1.024 1.058 -2.041 -0.364 3.715
H24 1.026 2.046 -1.871 -0.752 -2.353 4.374
H25 0.296 0.058 -0.434 0.204 -0.792 4.309
H26 0.532 0.871 1.177 0.151 -2.573 1.991

Bond to hydrogen, length, relaxed length, force on H away from its neighbour:
C1–H13 1.092 1.083 -0.320
C1–H14 1.115 1.081 -1.018
C2–H15 1.115 1.083 -0.943
C3–H16 1.108 1.092 -0.432
C3–H17 1.147 1.090 -1.551
C4–H18 1.093 1.091 0.128
C4–H19 1.013 1.095 3.219
C9–H20 1.022 1.093 2.705
C9–H21 1.178 1.091 -2.281
C10–H22 1.134 1.091 -1.316
C10–H23 1.040 1.092 1.898
C11–H24 1.232 1.093 -2.953
C11–H25 1.089 1.090 -0.089
O12–H26 0.994 0.961 -1.530

S[C@@H]1C[C@H]1/C=C\c1ccccc1

Energy above the relaxed shape: 1.868 eV

atom Fx Fy Fz x y z
S1 0.013 0.000 -0.001 0.758 -3.485 0.086
C2 -0.009 -0.044 -0.013 -0.394 -2.621 1.130
C3 0.002 0.032 0.076 -1.854 -2.584 0.790
C4 0.039 0.020 0.027 -1.007 -1.365 0.545
C5 -0.704 -0.365 0.742 -1.166 -0.181 1.408
C6 -1.607 -2.567 2.836 -0.681 1.048 1.173
C7 -1.420 10.759 -3.937 0.200 1.209 0.154
C8 0.889 -2.767 0.563 0.011 2.751 -0.484
C9 -1.207 -0.086 1.255 0.795 3.187 -1.543
C10 0.732 -1.282 -0.032 1.765 2.349 -2.084
C11 0.121 1.344 -0.949 1.951 1.079 -1.548
C12 2.494 -4.419 -0.002 1.163 0.641 -0.490
H13 -0.007 0.010 -0.002 0.459 -4.727 0.487
H14 -0.001 0.002 -0.001 -0.125 -2.571 2.175
H15 -0.006 -0.012 -0.026 -2.176 -3.147 -0.071
H16 0.011 -0.002 -0.015 -2.549 -2.547 1.617
H17 0.010 0.004 0.031 -0.751 -1.172 -0.489
H18 -0.202 -0.074 -0.053 -1.760 -0.324 2.304
H19 0.212 0.138 -0.329 -0.951 1.833 1.869
H20 -0.044 -0.120 0.117 -0.740 3.406 -0.062
H21 -0.029 0.042 0.024 0.652 4.180 -1.945
H22 0.018 -0.028 0.003 2.380 2.688 -2.906
H23 -0.062 -0.013 0.072 2.717 0.429 -1.948
H24 0.757 -0.574 -0.386 1.342 -0.334 -0.059

Bond to hydrogen, length, relaxed length, force on H away from its neighbour:
S1–H13 1.339 1.339 -0.008
C2–H14 1.080 1.080 -0.001
C3–H15 1.078 1.078 0.029
C3–H16 1.081 1.081 -0.019
C4–H17 1.083 1.083 -0.027
C5–H18 1.084 1.084 0.077
C6–H19 1.083 1.083 -0.164
C8–H20 1.082 1.082 0.004
C9–H21 1.081 1.081 0.033
C10–H22 1.081 1.081 -0.001
C11–H23 1.081 1.081 -0.063
C12–H24 1.081 1.081 0.489